Deprotonation enthalpies (computed, gas phase, 298.15 K, from a machine-learned potential, ±1.9 kJ/mol):

Oc1cscc1Br:

ion formed: atom; deprotonation enthalpy (kJ/mol)
[O-]c1cscc1Br: O; 1438

N#CC=CC(=O)CC#N:

N#CC=CC(=O)[CH-]C#N: C; 1337

Cc1cc(S)no1:

Cc1cc([S-])no1: S; 1407

C=CCOCS(C)=O:

C=CCOCS([CH2-])=O: C; 1545
C=CCO[CH-]S(C)=O: C; 1560